Reaction thermochemistry (calculated, gas phase, 298.15 K, ±0.4 to 1 kcal/mol)

reaction: type | reaction enthalpy (kcal/mol)
CC=NCCl + chloromethane (CCl) ⇌ ClCC=NCCl + methane (C): reverse of the exchange of groups with methane | -1.3
ClCC=NC(Cl)Cl + hydrogen chloride (Cl) ⇌ ClCC=NCCl + chlorine (ClCl): reverse of the chlorination of a saturated carbon | 28.0
C=NCCl + chloroethane (CCCl) ⇌ ClCC=NCCl + methane (C): reverse of the exchange of groups with methane | -5.8
ClCN=CC(Cl)Cl + hydrogen chloride (Cl) ⇌ ClCC=NCCl + chlorine (ClCl): reverse of the chlorination of a saturated carbon | 25.7
OCC=NCCl + hydrogen chloride (Cl) ⇌ ClCC=NCCl + water (O): reverse of the exchange of chlorine for hydroxyl | -2.6
ClCCNCCl ⇌ ClCC=NCCl + hydrogen ([H][H]): reverse of the hydrogenation of the C=N bond | 28.9
OCN=CCCl + hydrogen chloride (Cl) ⇌ ClCC=NCCl + water (O): reverse of the exchange of chlorine for hydroxyl | -0.8
O=[N+]([O-])c1coc(C=NCCCl)c1 + water (O) ⇌ ClCCN=Cc1ccco1 + nitric acid (O[N+](=O)[O-]): reverse of the nitration of the aromatic ring with nitric acid | 26.4
ClCCNCc1ccco1 ⇌ ClCCN=Cc1ccco1 + hydrogen ([H][H]): reverse of the hydrogenation of the C=N bond | 18.4
O=[N+]([O-])c1ccoc1C=NCCCl + water (O) ⇌ ClCCN=Cc1ccco1 + nitric acid (O[N+](=O)[O-]): reverse of the nitration of the aromatic ring with nitric acid | 25.4
C=CN=Cc1ccco1 + hydrogen chloride (Cl) ⇌ ClCCN=Cc1ccco1: reverse of the loss of hydrogen chloride | -10.6
ClCCN=Cc1occc1Cl + hydrogen chloride (Cl) ⇌ ClCCN=Cc1ccco1 + chlorine (ClCl): reverse of the chlorination of the aromatic ring | 25.6
OCCN=Cc1ccco1 + hydrogen chloride (Cl) ⇌ ClCCN=Cc1ccco1 + water (O): reverse of the exchange of chlorine for hydroxyl | -4.8
ClC(Cl)CN=Cc1ccco1 + hydrogen chloride (Cl) ⇌ ClCCN=Cc1ccco1 + chlorine (ClCl): reverse of the chlorination of a saturated carbon | 27.1
ClCCN=Cc1cc(Cl)co1 + hydrogen chloride (Cl) ⇌ ClCCN=Cc1ccco1 + chlorine (ClCl): reverse of the chlorination of the aromatic ring | 25.8
ClC(Cl)N=CBr + hydrogen chloride (Cl) ⇌ ClCN=CBr + chlorine (ClCl): reverse of the chlorination of a saturated carbon | 25.4
ClC=NCCl + hydrogen bromide (Br) ⇌ ClCN=CBr + hydrogen chloride (Cl): reverse of the exchange of bromine for chlorine | -1.4
ClCNCBr ⇌ ClCN=CBr + hydrogen ([H][H]): reverse of the hydrogenation of the C=N bond | 26.4
OCN=CBr + hydrogen chloride (Cl) ⇌ ClCN=CBr + water (O): reverse of the exchange of chlorine for hydroxyl | -1.0
FC(F)(F)CN=CCc1cccc(Cl)c1 + hydrogen chloride (Cl) ⇌ FC(F)(F)CN=CCc1ccccc1 + chlorine (ClCl): reverse of the chlorination of the aromatic ring | 29.4
O=[N+]([O-])c1ccccc1CC=NCC(F)(F)F + water (O) ⇌ FC(F)(F)CN=CCc1ccccc1 + nitric acid (O[N+](=O)[O-]): reverse of the nitration of the aromatic ring with nitric acid | 28.8
O=[N+]([O-])c1cccc(CC=NCC(F)(F)F)c1 + water (O) ⇌ FC(F)(F)CN=CCc1ccccc1 + nitric acid (O[N+](=O)[O-]): reverse of the nitration of the aromatic ring with nitric acid | 30.4
CC=NCC(F)(F)F + toluene (Cc1ccccc1) ⇌ FC(F)(F)CN=CCc1ccccc1 + methane (C): reverse of the exchange of groups with methane | -2.4
C=NCC(F)(F)F + ethylbenzene (CCc1ccccc1) ⇌ FC(F)(F)CN=CCc1ccccc1 + methane (C): reverse of the exchange of groups with methane | -8.9
FC(F)(F)CNCCc1ccccc1 ⇌ FC(F)(F)CN=CCc1ccccc1 + hydrogen ([H][H]): reverse of the hydrogenation of the C=N bond | 21.6
FC(F)(F)C(Cl)N=CCc1ccccc1 + hydrogen chloride (Cl) ⇌ FC(F)(F)CN=CCc1ccccc1 + chlorine (ClCl): reverse of the chlorination of a saturated carbon | 25.3
FC(F)(F)CN=CC(Cl)c1ccccc1 + hydrogen chloride (Cl) ⇌ FC(F)(F)CN=CCc1ccccc1 + chlorine (ClCl): reverse of the chlorination of a saturated carbon | 27.4
O=[N+]([O-])c1cccc(OC=NCOC(F)(F)F)c1 + water (O) ⇌ FC(F)(F)OCN=COc1ccccc1 + nitric acid (O[N+](=O)[O-]): reverse of the nitration of the aromatic ring with nitric acid | 29.6
FC(F)(F)OC(Cl)N=COc1ccccc1 + hydrogen chloride (Cl) ⇌ FC(F)(F)OCN=COc1ccccc1 + chlorine (ClCl): reverse of the chlorination of a saturated carbon | 27.8
FC(F)(F)OCN=COc1ccccc1Cl + hydrogen chloride (Cl) ⇌ FC(F)(F)OCN=COc1ccccc1 + chlorine (ClCl): reverse of the chlorination of the aromatic ring | 28.4
FC(F)(F)OCNCOc1ccccc1 ⇌ FC(F)(F)OCN=COc1ccccc1 + hydrogen ([H][H]): reverse of the hydrogenation of the C=N bond | 19.4
FC(F)(F)OCN=COc1cccc(Cl)c1 + hydrogen chloride (Cl) ⇌ FC(F)(F)OCN=COc1ccccc1 + chlorine (ClCl): reverse of the chlorination of the aromatic ring | 28.9
O=[N+]([O-])c1ccc(OC=NCOC(F)(F)F)cc1 + water (O) ⇌ FC(F)(F)OCN=COc1ccccc1 + nitric acid (O[N+](=O)[O-]): reverse of the nitration of the aromatic ring with nitric acid | 30.0
FC(F)(F)OCNCS ⇌ FC(F)(F)OCN=CS + hydrogen ([H][H]): reverse of the hydrogenation of the C=N bond | 22.1
FC(F)(F)OC(Cl)N=CS + hydrogen chloride (Cl) ⇌ FC(F)(F)OCN=CS + chlorine (ClCl): reverse of the chlorination of a saturated carbon | 26.9
FC(F)(F)c1ccc(C=NCCCl)c(Cl)c1 + hydrogen chloride (Cl) ⇌ FC(F)(F)c1ccc(C=NCCCl)cc1 + chlorine (ClCl): reverse of the chlorination of the aromatic ring | 27.3
O=[N+]([O-])c1cc(C=NCCCl)ccc1C(F)(F)F + water (O) ⇌ FC(F)(F)c1ccc(C=NCCCl)cc1 + nitric acid (O[N+](=O)[O-]): reverse of the nitration of the aromatic ring with nitric acid | 21.6
C=CN=Cc1ccc(C(F)(F)F)cc1 + hydrogen chloride (Cl) ⇌ FC(F)(F)c1ccc(C=NCCCl)cc1: reverse of the loss of hydrogen chloride | -10.9
O=[N+]([O-])c1cc(C(F)(F)F)ccc1C=NCCCl + water (O) ⇌ FC(F)(F)c1ccc(C=NCCCl)cc1 + nitric acid (O[N+](=O)[O-]): reverse of the nitration of the aromatic ring with nitric acid | 24.4
FC(F)(F)c1ccc(CNCCCl)cc1 ⇌ FC(F)(F)c1ccc(C=NCCCl)cc1 + hydrogen ([H][H]): reverse of the hydrogenation of the C=N bond | 17.7
OCCN=Cc1ccc(C(F)(F)F)cc1 + hydrogen chloride (Cl) ⇌ FC(F)(F)c1ccc(C=NCCCl)cc1 + water (O): reverse of the exchange of chlorine for hydroxyl | -5.2
C=NCCCl + Cc1ccc(C(F)(F)F)cc1 ⇌ FC(F)(F)c1ccc(C=NCCCl)cc1 + methane (C): reverse of the exchange of groups with methane | -9.9
FC(F)(F)c1ccc(C=NCC(Cl)Cl)cc1 + hydrogen chloride (Cl) ⇌ FC(F)(F)c1ccc(C=NCCCl)cc1 + chlorine (ClCl): reverse of the chlorination of a saturated carbon | 26.8
FCC=NCC(F)(F)Cl + hydrogen chloride (Cl) ⇌ FCC=NCC(F)F + chlorine (ClCl): reverse of the chlorination of a saturated carbon | 28.6
FCCNCC(F)F ⇌ FCC=NCC(F)F + hydrogen ([H][H]): reverse of the hydrogenation of the C=N bond | 22.7
C=NCC(F)F + CCF ⇌ FCC=NCC(F)F + methane (C): reverse of the exchange of groups with methane | -4.5
FCC=NC(Cl)C(F)F + hydrogen chloride (Cl) ⇌ FCC=NCC(F)F + chlorine (ClCl): reverse of the chlorination of a saturated carbon | 26.6
CCN=CCF + FCF ⇌ FCC=NCC(F)F + methane (C): reverse of the exchange of groups with methane | -7.7
CC=NCS + fluoromethane (CF) ⇌ FCC=NCS + methane (C): reverse of the exchange of groups with methane | -2.3
C=NCS + CCF ⇌ FCC=NCS + methane (C): reverse of the exchange of groups with methane | -4.7
FC(Cl)C=NCS + hydrogen chloride (Cl) ⇌ FCC=NCS + chlorine (ClCl): reverse of the chlorination of a saturated carbon | 29.9
FCC=NC(S)Cl + hydrogen chloride (Cl) ⇌ FCC=NCS + chlorine (ClCl): reverse of the chlorination of a saturated carbon | 29.0
FCCNCS ⇌ FCC=NCS + hydrogen ([H][H]): reverse of the hydrogenation of the C=N bond | 25.5
OCC=NCF + hydrogen chloride (Cl) ⇌ FCN=CCCl + water (O): reverse of the exchange of chlorine for hydroxyl | -2.5
FC(Cl)N=CCCl + hydrogen chloride (Cl) ⇌ FCN=CCCl + chlorine (ClCl): reverse of the chlorination of a saturated carbon | 28.5
FCN=CC(Cl)Cl + hydrogen chloride (Cl) ⇌ FCN=CCCl + chlorine (ClCl): reverse of the chlorination of a saturated carbon | 26.1
CC=NCF + chloromethane (CCl) ⇌ FCN=CCCl + methane (C): reverse of the exchange of groups with methane | -1.6
C=NCF + chloroethane (CCCl) ⇌ FCN=CCCl + methane (C): reverse of the exchange of groups with methane | -5.4
FCNCCCl ⇌ FCN=CCCl + hydrogen ([H][H]): reverse of the hydrogenation of the C=N bond | 26.1
Cc1ccc(C=NCF)cc1 + fluoroform (FC(F)F) ⇌ FCN=Cc1ccc(C(F)(F)F)cc1 + methane (C): reverse of the exchange of groups with methane | -4.7
O=[N+]([O-])c1cc(C(F)(F)F)ccc1C=NCF + water (O) ⇌ FCN=Cc1ccc(C(F)(F)F)cc1 + nitric acid (O[N+](=O)[O-]): reverse of the nitration of the aromatic ring with nitric acid | 23.6
O=[N+]([O-])c1cc(C=NCF)ccc1C(F)(F)F + water (O) ⇌ FCN=Cc1ccc(C(F)(F)F)cc1 + nitric acid (O[N+](=O)[O-]): reverse of the nitration of the aromatic ring with nitric acid | 21.5
FCNCc1ccc(C(F)(F)F)cc1 ⇌ FCN=Cc1ccc(C(F)(F)F)cc1 + hydrogen ([H][H]): reverse of the hydrogenation of the C=N bond | 21.1
FCN=Cc1ccc(C(F)(F)F)c(Cl)c1 + hydrogen chloride (Cl) ⇌ FCN=Cc1ccc(C(F)(F)F)cc1 + chlorine (ClCl): reverse of the chlorination of the aromatic ring | 25.9
FC(Cl)N=Cc1ccc(C(F)(F)F)cc1 + hydrogen chloride (Cl) ⇌ FCN=Cc1ccc(C(F)(F)F)cc1 + chlorine (ClCl): reverse of the chlorination of a saturated carbon | 28.8
C=NCF + Cc1ccc(C(F)(F)F)cc1 ⇌ FCN=Cc1ccc(C(F)(F)F)cc1 + methane (C): reverse of the exchange of groups with methane | -9.5
FCN=Cc1ccc(C(F)(F)F)cc1Cl + hydrogen chloride (Cl) ⇌ FCN=Cc1ccc(C(F)(F)F)cc1 + chlorine (ClCl): reverse of the chlorination of the aromatic ring | 27.2
N#CC=NC=O + hydrogen ([H][H]) ⇌ N#CC=NCO: reverse of the loss of hydrogen from the alcohol | -16.7
N#CC=NC(O)Cl + hydrogen chloride (Cl) ⇌ N#CC=NCO + chlorine (ClCl): reverse of the chlorination of a saturated carbon | 30.7
C=NCO + acetonitrile (CC#N) ⇌ N#CC=NCO + methane (C): reverse of the exchange of groups with methane | -0.9
N#CCNCO ⇌ N#CC=NCO + hydrogen ([H][H]): reverse of the hydrogenation of the C=N bond | 26.4
hydrogen cyanide (C#N) + CC=NCO ⇌ N#CC=NCO + methane (C): reverse of the exchange of groups with methane | -2.8
NC(=O)C=NCO ⇌ N#CC=NCO + water (O): reverse of the addition of water to the C≡N bond | 22.5